## Electron affinities of radicals, computed (gas phase, 298.15 K, ±2 kJ/mol)

| radical | anion | electron affinity (kJ/mol) |
| --- | --- | --- |
| C=C[C](C=O)CF | C=C[C-](C=O)CF | 225.8 |
| [O]N=CC1NCCS1 | [O-]N=CC1NCCS1 | 191.0 |
| C=Cc1ccc2c(c1)[N]C(OC)=N2 | C=Cc1ccc2nc(OC)[n-]c2c1 | 281.8 |
| [O]C(=O)CC=CCF | O=C([O-])CC=CCF | 355.5 |
| O=C(O)[CH]C=CCF | O=C(O)[CH-]C=CCF | 210.1 |
| [O]CC1CC(C2CC2)CCC1F | [O-]CC1CC(C2CC2)CCC1F | 202.8 |
| [CH2]C(=O)c1nc2ccc(Br)cc2[nH]1 | [CH2-]C(=O)c1nc2ccc(Br)cc2[nH]1 | 254.0 |
| CC(=O)C1=Nc2ccc(Br)cc2[N]1 | CC(=O)c1nc2ccc(Br)cc2[n-]1 | 373.4 |
| [NH]Cc1ccccc1 | [NH-]Cc1ccccc1 | 99.4 |
| CCOC1=C(O)[N]C(Sc2cnnc(C=O)c2CC)=C1 | CCOc1cc(Sc2cnnc(C=O)c2CC)[n-]c1O | 238.8 |
| CCOc1cc(Sc2cnnc(C=O)c2CC)[nH]c1[O] | CCOc1cc(Sc2cnnc(C=O)c2CC)[nH]c1[O-] | 211.4 |